Computed geometry and vibrations (gas phase, Å, at the energy minimum):

C=CO[C@@H](/C=C\C(C)(C)C)C(C)C, C12H22O

Vibrational wavenumbers, cm⁻¹: 25, 57, 71, 87, 126, 138, 169, 220, 224, 237, 250, 263, 268, 286, 292, 335, 347, 369, 382, 389, 417, 478, 539, 579, 620, 686, 713, 743, 757, 828, 861, 903, 931, 945, 950, 955, 961, 969, 980, 991, 1011, 1027, 1050, 1051, 1094, 1137, 1160, 1218, 1236, 1238, 1244, 1262, 1311, 1337, 1349, 1362, 1367, 1385, 1397, 1402, 1406, 1421, 1422, 1444, 1451, 1486, 1490, 1494, 1496, 1502, 1509, 1510, 1515, 1521, 1527, 1676, 1703, 3023, 3026, 3032, 3033, 3035, 3041, 3080, 3100, 3101, 3105, 3106, 3107, 3108, 3113, 3115, 3120, 3120, 3126, 3151, 3178, 3199, 3274
Zero-point energy: 830 kJ/mol
Entropy at 298.15 K (vibrations below 60 cm^-1 counted as 60): 518.8 J/(mol K)
Rotational constants (GHz): 0.991, 0.539, 0.427

35
C=CO[C@@H](/C=C\C(C)(C)C)C(C)C
C 1.3527 0.9032 -2.8812
C 0.3175 0.1461 -3.2501
O -0.5489 -0.5320 -2.4631
C -0.3088 -0.4896 -1.0531
C -0.7232 0.8509 -0.5107
C -0.3343 1.4945 0.5950
C 0.6756 1.1750 1.6726
C 1.5106 2.4394 1.9050
C -0.0944 0.8506 2.9577
C 1.6279 0.0245 1.3603
C -1.1129 -1.6410 -0.4401
C -0.5618 -2.9839 -0.9015
C -2.6026 -1.5246 -0.7394
H 1.9473 1.3603 -3.6559
H 1.6114 1.0996 -1.8536
H 0.0685 -0.0028 -4.2916
H 0.7522 -0.6810 -0.8929
H -1.4935 1.3268 -1.1084
H -0.8489 2.4333 0.7850
H 0.8728 3.2842 2.1674
H 2.0722 2.7038 1.0085
H 2.2180 2.2820 2.7201
H -0.7647 1.6674 3.2279
H -0.6936 -0.0520 2.8341
H 0.6007 0.6928 3.7842
H 1.1047 -0.9239 1.2461
H 2.2058 0.2178 0.4562
H 2.3322 -0.0878 2.1858
H -0.9719 -1.5539 0.6408
H -0.6621 -3.0849 -1.9814
H -1.1044 -3.8031 -0.4306
H 0.4942 -3.0862 -0.6475
H -2.7804 -1.5859 -1.8121
H -3.0121 -0.5827 -0.3764
H -3.1454 -2.3371 -0.2571

C=CO[C@@H](/C=C\C(C)(C)C)C(F)(F)F, C10H15F3O

Vibrational wavenumbers, cm⁻¹: 25, 57, 72, 80, 120, 132, 159, 214, 239, 256, 260, 272, 289, 331, 357, 372, 373, 395, 414, 466, 523, 549, 583, 587, 681, 704, 715, 746, 780, 836, 898, 911, 947, 958, 964, 986, 991, 1018, 1042, 1052, 1066, 1095, 1180, 1215, 1238, 1240, 1244, 1267, 1309, 1333, 1347, 1359, 1399, 1404, 1404, 1425, 1445, 1450, 1488, 1492, 1499, 1511, 1519, 1532, 1682, 1712, 3026, 3028, 3037, 3102, 3104, 3107, 3110, 3115, 3118, 3120, 3130, 3165, 3183, 3215, 3278
Zero-point energy: 622 kJ/mol
Entropy at 298.15 K (vibrations below 60 cm^-1 counted as 60): 510.8 J/(mol K)
Rotational constants (GHz): 0.871, 0.515, 0.386

29
C=CO[C@@H](/C=C\C(C)(C)C)C(F)(F)F
C -2.5982 1.5087 0.8070
C -3.3101 0.4338 0.4723
O -2.8735 -0.7090 -0.1182
C -1.5115 -0.7486 -0.4999
C -0.6267 -1.0226 0.6813
C 0.6129 -0.6030 0.9487
C 1.5995 0.2834 0.2283
C 2.0701 1.3427 1.2318
C 1.0821 0.9913 -1.0200
C 2.7939 -0.5947 -0.1636
C -1.4408 -1.8859 -1.5116
F -1.7910 -3.0545 -0.9790
F -2.2382 -1.6564 -2.5540
F -0.1932 -2.0094 -1.9807
H -3.1166 2.3396 1.2574
H -1.5315 1.5837 0.6733
H -4.3733 0.3687 0.6486
H -1.2498 0.1608 -1.0366
H -1.0965 -1.6879 1.3965
H 1.0253 -0.9864 1.8788
H 1.2419 1.9786 1.5466
H 2.4960 0.8763 2.1206
H 2.8354 1.9751 0.7804
H 0.2486 1.6569 -0.7943
H 1.8827 1.6054 -1.4339
H 0.7787 0.2865 -1.7920
H 3.5769 0.0187 -0.6116
H 3.2131 -1.0975 0.7085
H 2.4938 -1.3543 -0.8849

C=CO[C@@H](/C=C/C(C)(C)C)c1ccc(N)cc1, C15H21NO

Vibrational wavenumbers, cm⁻¹: 24, 36, 42, 64, 79, 116, 139, 154, 193, 206, 234, 236, 276, 281, 285, 307, 323, 340, 345, 380, 405, 414, 433, 455, 488, 530, 541, 608, 630, 652, 667, 708, 750, 767, 801, 830, 832, 836, 851, 880, 947, 948, 954, 960, 962, 975, 978, 989, 1006, 1013, 1034, 1051, 1056, 1082, 1094, 1143, 1194, 1219, 1225, 1240, 1246, 1301, 1305, 1314, 1328, 1338, 1344, 1354, 1364, 1390, 1396, 1401, 1427, 1446, 1472, 1485, 1491, 1494, 1509, 1510, 1526, 1560, 1636, 1657, 1675, 1677, 1720, 2994, 3023, 3025, 3031, 3099, 3102, 3106, 3107, 3110, 3111, 3131, 3161, 3169, 3170, 3178, 3180, 3196, 3201, 3274, 3567, 3670
Zero-point energy: 862 kJ/mol
Entropy at 298.15 K (vibrations below 60 cm^-1 counted as 60): 566.1 J/(mol K)
Rotational constants (GHz): 0.549, 0.310, 0.227

38
C=CO[C@@H](/C=C/C(C)(C)C)c1ccc(N)cc1
C -1.4081 3.9054 1.0722
C -0.6985 3.2112 1.9628
O 0.0330 2.0865 1.7668
C 0.1326 1.6016 0.4226
C 1.3251 0.6850 0.4238
C 1.3193 -0.5751 -0.0072
C 2.4883 -1.5246 -0.0288
C 3.7775 -0.8830 0.4684
C 2.1407 -2.7231 0.8600
C 2.6833 -2.0125 -1.4673
C -1.1441 0.9547 -0.0449
C -1.5403 1.0590 -1.3738
C -2.6860 0.4230 -1.8343
C -3.4688 -0.3343 -0.9622
N -4.6593 -0.9201 -1.4000
C -3.0760 -0.4363 0.3746
C -1.9262 0.1973 0.8229
H -1.9166 4.7933 1.4124
H -1.5235 3.6142 0.0410
H -0.6380 3.5134 2.9988
H 0.3517 2.4597 -0.2248
H 2.2301 1.1367 0.8124
H 0.3884 -0.9914 -0.3835
H 4.0583 -0.0298 -0.1496
H 4.5897 -1.6096 0.4298
H 3.6791 -0.5427 1.4995
H 2.0179 -2.4112 1.8971
H 2.9336 -3.4713 0.8152
H 1.2115 -3.1924 0.5341
H 1.7710 -2.4740 -1.8476
H 2.9448 -1.1839 -2.1258
H 3.4831 -2.7533 -1.5116
H -0.9449 1.6443 -2.0645
H -2.9821 0.5219 -2.8708
H -4.9513 -1.7158 -0.8575
H -4.6815 -1.1231 -2.3852
H -3.6807 -1.0110 1.0646
H -1.6331 0.1108 1.8604

C=CO[C@@H](/C=C/C(C)=O)CO, C8H12O3

Vibrational wavenumbers, cm⁻¹: 34, 69, 90, 99, 122, 140, 149, 188, 236, 259, 270, 336, 399, 437, 480, 562, 582, 617, 692, 713, 823, 844, 848, 907, 966, 987, 990, 994, 1010, 1047, 1091, 1111, 1130, 1197, 1225, 1253, 1286, 1311, 1332, 1358, 1385, 1393, 1398, 1432, 1448, 1473, 1483, 1504, 1680, 1694, 1761, 3021, 3034, 3041, 3109, 3116, 3157, 3167, 3179, 3186, 3207, 3274, 3827
Zero-point energy: 497 kJ/mol
Entropy at 298.15 K (vibrations below 60 cm^-1 counted as 60): 465.1 J/(mol K)
Rotational constants (GHz): 1.608, 0.598, 0.485

23
C=CO[C@@H](/C=C/C(C)=O)CO
C -0.8099 2.4169 0.8311
C -0.7856 2.1626 -0.4758
O 0.0598 1.3394 -1.1532
C 1.1417 0.7647 -0.4297
C 0.7540 -0.4390 0.3648
C -0.4445 -1.0224 0.3444
C -0.7106 -2.2395 1.1609
C -2.1151 -2.7766 1.1064
O 0.1543 -2.7620 1.8339
C 2.1777 0.4008 -1.4830
O 2.6435 1.5402 -2.1676
H -1.5446 3.1140 1.2002
H -0.1425 1.9551 1.5410
H -1.4848 2.6183 -1.1621
H 1.5744 1.5275 0.2259
H 1.5281 -0.8788 0.9857
H -1.2513 -0.6135 -0.2500
H -2.8138 -2.0097 1.4430
H -2.3785 -3.0197 0.0763
H -2.2017 -3.6592 1.7314
H 1.7356 -0.3286 -2.1678
H 3.0392 -0.0561 -1.0000
H 1.8747 1.9655 -2.5558

C=CO[C@@H](/C=C\C(C)=O)CO, C8H12O3

Vibrational wavenumbers, cm⁻¹: 34, 64, 88, 100, 128, 154, 170, 188, 241, 276, 320, 372, 402, 438, 495, 521, 604, 624, 702, 719, 754, 827, 840, 877, 982, 990, 990, 1009, 1045, 1058, 1082, 1097, 1124, 1214, 1228, 1238, 1254, 1304, 1340, 1359, 1393, 1394, 1433, 1443, 1451, 1474, 1484, 1501, 1669, 1680, 1749, 3016, 3043, 3091, 3112, 3140, 3157, 3168, 3179, 3180, 3206, 3275, 3824
Zero-point energy: 498 kJ/mol
Entropy at 298.15 K (vibrations below 60 cm^-1 counted as 60): 460.4 J/(mol K)
Rotational constants (GHz): 1.476, 0.730, 0.569

23
C=CO[C@@H](/C=C\C(C)=O)CO
C -0.7088 0.1399 -2.7148
C 0.3904 -0.6140 -2.7372
O 1.2318 -0.8926 -1.7090
C 0.9280 -0.2875 -0.4491
C -0.2235 -1.0041 0.1870
C -1.0498 -0.5384 1.1335
C -1.0081 0.8399 1.6792
C -2.1961 1.2594 2.5036
O -0.0760 1.5926 1.4665
C 2.1950 -0.4431 0.3789
O 3.2941 0.1784 -0.2454
H -1.0766 0.6343 -1.8303
H -1.2575 0.2632 -3.6344
H 0.7292 -1.1027 -3.6394
H 0.7297 0.7749 -0.5873
H -0.3628 -2.0201 -0.1658
H -1.8351 -1.1855 1.5031
H -2.3094 0.5901 3.3571
H -2.0648 2.2799 2.8475
H -3.1069 1.1795 1.9093
H 2.0449 0.0464 1.3370
H 2.3836 -1.5087 0.5441
H 3.3488 -0.1819 -1.1342

C=CO[C@@H](/C=C/C(C)=O)[S@](C)=O, C8H12O3S

Vibrational wavenumbers, cm⁻¹: 38, 49, 60, 92, 104, 143, 145, 152, 178, 222, 230, 240, 265, 329, 347, 415, 473, 523, 563, 586, 668, 683, 703, 740, 825, 854, 865, 936, 954, 980, 985, 996, 1022, 1027, 1048, 1105, 1134, 1223, 1240, 1272, 1288, 1318, 1331, 1360, 1370, 1400, 1448, 1453, 1465, 1478, 1488, 1680, 1694, 1739, 3037, 3048, 3050, 3119, 3158, 3163, 3167, 3181, 3188, 3200, 3220, 3275
Zero-point energy: 495 kJ/mol
Entropy at 298.15 K (vibrations below 60 cm^-1 counted as 60): 502.2 J/(mol K)
Rotational constants (GHz): 1.159, 0.485, 0.392

24
C=CO[C@@H](/C=C/C(C)=O)[S@](C)=O
C 2.7652 -1.4148 2.1044
C 2.6405 -0.2509 1.4730
O 1.5987 0.1817 0.6989
C 0.4474 -0.6107 0.6539
C -0.7407 0.1856 0.2552
C -0.7231 1.5030 0.0336
C -1.9160 2.2771 -0.3839
C -3.2317 1.5630 -0.5631
O -1.8125 3.4732 -0.5763
S 0.6609 -2.0376 -0.5314
C 0.9012 -1.0463 -2.0051
O -0.6840 -2.6592 -0.6165
H 2.0385 -2.2100 2.0577
H 3.6579 -1.5801 2.6853
H 3.4002 0.5149 1.5137
H 0.2651 -1.1115 1.6096
H -1.6421 -0.4007 0.1290
H 0.1839 2.0795 0.1538
H -3.1457 0.7806 -1.3169
H -3.5396 1.0885 0.3682
H -3.9806 2.2856 -0.8697
H 0.0068 -0.4591 -2.1980
H 1.7687 -0.4054 -1.8586
H 1.0809 -1.7464 -2.8169